# Conformers, calculated (isolated molecules, atoms numbered as in the SMILES, hydrogens last, ±0.1 kcal/mol)

## C[P@](COC(F)(F)F)c1ccc2c(c1)CC[C@H](S(N)(=O)=O)C2

{"conformer": "1", "shape": "C1-P2-C3-O4 74°; P2-C3-O4-C5 180°; C3-O4-C5-F6 -59°; C1-P2-C9-C10 1°; C16-C17-S18-N19 -59°", "energy_above_the_lowest_kcal_per_mol": 0.00}
{"conformer": "2", "shape": "C1-P2-C3-O4 70°; P2-C3-O4-C5 -179°; C3-O4-C5-F6 -180°; C1-P2-C9-C10 -139°; C16-C17-S18-N19 178°", "energy_above_the_lowest_kcal_per_mol": 0.07}
{"conformer": "3", "shape": "C1-P2-C3-O4 -49°; P2-C3-O4-C5 -179°; C3-O4-C5-F6 179°; C1-P2-C9-C10 -147°; C16-C17-S18-N19 168°", "energy_above_the_lowest_kcal_per_mol": 0.14}
{"conformer": "4", "shape": "C1-P2-C3-O4 -49°; P2-C3-O4-C5 -171°; C3-O4-C5-F6 -180°; C1-P2-C9-C10 -158°; C16-C17-S18-N19 167°", "energy_above_the_lowest_kcal_per_mol": 0.20}
{"conformer": "5", "shape": "C1-P2-C3-O4 179°; P2-C3-O4-C5 178°; C3-O4-C5-F6 -61°; C1-P2-C9-C10 -7°; C16-C17-S18-N19 64°", "energy_above_the_lowest_kcal_per_mol": 0.25}

## C[P@](COC(F)(F)F)c1ccc2c(c1)CC[C@@H](S(N)(=O)=O)C2

{"conformer": "1", "shape": "C1-P2-C3-O4 -48°; P2-C3-O4-C5 -175°; C3-O4-C5-F6 -61°; C1-P2-C9-C10 -145°; C16-C17-S18-N19 -177°", "energy_above_the_lowest_kcal_per_mol": 0.00}
{"conformer": "2", "shape": "C1-P2-C3-O4 -47°; P2-C3-O4-C5 -161°; C3-O4-C5-F6 -177°; C1-P2-C9-C10 30°; C16-C17-S18-N19 -177°", "energy_above_the_lowest_kcal_per_mol": 0.05}
{"conformer": "3", "shape": "C1-P2-C3-O4 73°; P2-C3-O4-C5 -172°; C3-O4-C5-F6 -58°; C1-P2-C9-C10 43°; C16-C17-S18-N19 60°", "energy_above_the_lowest_kcal_per_mol": 1.19}
{"conformer": "4", "shape": "C1-P2-C3-O4 71°; P2-C3-O4-C5 -177°; C3-O4-C5-F6 61°; C1-P2-C9-C10 -138°; C16-C17-S18-N19 61°", "energy_above_the_lowest_kcal_per_mol": 1.28}

## COc1ccc(C[C@H](C)OC(=O)CN(C)C)cc1

{"conformer": "1", "shape": "C1-O2-C3-C4 2°; C5-C6-C7-C8 -96°; C6-C7-C8-C9 175°; C7-C8-O10-C11 -102°; C8-O10-C11-O12 -8°", "energy_above_the_lowest_kcal_per_mol": 0.00}
{"conformer": "2", "shape": "C1-O2-C3-C4 179°; C5-C6-C7-C8 -93°; C6-C7-C8-C9 -179°; C7-C8-O10-C11 -142°; C8-O10-C11-O12 -4°", "energy_above_the_lowest_kcal_per_mol": 0.71}
{"conformer": "3", "shape": "C1-O2-C3-C4 -179°; C5-C6-C7-C8 -116°; C6-C7-C8-C9 178°; C7-C8-O10-C11 -151°; C8-O10-C11-O12 -3°", "energy_above_the_lowest_kcal_per_mol": 0.74}
{"conformer": "4", "shape": "C1-O2-C3-C4 0°; C5-C6-C7-C8 108°; C6-C7-C8-C9 -66°; C7-C8-O10-C11 -153°; C8-O10-C11-O12 2°", "energy_above_the_lowest_kcal_per_mol": 1.14}

## COC/C=C(/O)Cc1cccs1

{"conformer": "1", "shape": "C1-O2-C3-C4 68°; O2-C3-C4-C5 -116°; C4-C5-O6-H19 -161°; C4-C5-C7-C8 132°; C5-C7-C8-C9 103°", "energy_above_the_lowest_kcal_per_mol": 0.00}
{"conformer": "2", "shape": "C1-O2-C3-C4 70°; O2-C3-C4-C5 -114°; C4-C5-O6-H19 -2°; C4-C5-C7-C8 98°; C5-C7-C8-C9 41°", "energy_above_the_lowest_kcal_per_mol": 0.33}
{"conformer": "3", "shape": "C1-O2-C3-C4 72°; O2-C3-C4-C5 -111°; C4-C5-O6-H19 4°; C4-C5-C7-C8 -103°; C5-C7-C8-C9 -79°", "energy_above_the_lowest_kcal_per_mol": 0.49}
{"conformer": "4", "shape": "C1-O2-C3-C4 176°; O2-C3-C4-C5 118°; C4-C5-O6-H19 -2°; C4-C5-C7-C8 98°; C5-C7-C8-C9 113°", "energy_above_the_lowest_kcal_per_mol": 0.63}
{"conformer": "5", "shape": "C1-O2-C3-C4 175°; O2-C3-C4-C5 104°; C4-C5-O6-H19 -3°; C4-C5-C7-C8 104°; C5-C7-C8-C9 88°", "energy_above_the_lowest_kcal_per_mol": 0.71}

## COC/C=C(\O)Cc1cccs1

{"conformer": "1", "shape": "C1-O2-C3-C4 71°; O2-C3-C4-C5 35°; C4-C5-O6-H19 -8°; C4-C5-C7-C8 1°; C5-C7-C8-C9 -93°; hydrogen bond O6-H···O2 1.86 Å", "energy_above_the_lowest_kcal_per_mol": 0.00}
{"conformer": "2", "shape": "C1-O2-C3-C4 -70°; O2-C3-C4-C5 -35°; C4-C5-O6-H19 11°; C4-C5-C7-C8 -104°; C5-C7-C8-C9 126°; hydrogen bond O6-H···O2 1.85 Å", "energy_above_the_lowest_kcal_per_mol": 0.23}
{"conformer": "3", "shape": "C1-O2-C3-C4 -71°; O2-C3-C4-C5 -35°; C4-C5-O6-H19 10°; C4-C5-C7-C8 -109°; C5-C7-C8-C9 -81°; hydrogen bond O6-H···O2 1.85 Å", "energy_above_the_lowest_kcal_per_mol": 0.32}
{"conformer": "4", "shape": "C1-O2-C3-C4 180°; O2-C3-C4-C5 -7°; C4-C5-O6-H19 2°; C4-C5-C7-C8 5°; C5-C7-C8-C9 -93°; hydrogen bond O6-H···O2 1.80 Å", "energy_above_the_lowest_kcal_per_mol": 0.41}
{"conformer": "5", "shape": "C1-O2-C3-C4 -177°; O2-C3-C4-C5 10°; C4-C5-O6-H19 -1°; C4-C5-C7-C8 -110°; C5-C7-C8-C9 -74°; hydrogen bond O6-H···O2 1.80 Å", "energy_above_the_lowest_kcal_per_mol": 1.31}

## C#Cc1sc(F)nc1NC(=O)c1cc(OC(F)(F)F)n[nH]1

{"conformer": "1", "shape": "N7-C8-N9-C10 134°; C8-N9-C10-O11 5°; N9-C10-C12-C13 -6°; C13-C14-O15-C16 24°; C14-O15-C16-F17 -66°", "energy_above_the_lowest_kcal_per_mol": 0.00}
{"conformer": "2", "shape": "N7-C8-N9-C10 -134°; C8-N9-C10-O11 -5°; N9-C10-C12-C13 5°; C13-C14-O15-C16 170°; C14-O15-C16-F17 -57°", "energy_above_the_lowest_kcal_per_mol": 0.18}
{"conformer": "3", "shape": "N7-C8-N9-C10 -130°; C8-N9-C10-O11 -164°; N9-C10-C12-C13 17°; C13-C14-O15-C16 -69°; C14-O15-C16-F17 -176°", "energy_above_the_lowest_kcal_per_mol": 1.01}
{"conformer": "4", "shape": "N7-C8-N9-C10 -1°; C8-N9-C10-O11 0°; N9-C10-C12-C13 0°; C13-C14-O15-C16 -2°; C14-O15-C16-F17 -180°", "energy_above_the_lowest_kcal_per_mol": 1.57}
{"conformer": "5", "shape": "N7-C8-N9-C10 1°; C8-N9-C10-O11 0°; N9-C10-C12-C13 0°; C13-C14-O15-C16 180°; C14-O15-C16-F17 61°", "energy_above_the_lowest_kcal_per_mol": 1.81}